**Calculated isomers (gas phase, 298.15 K, from a machine-learned potential, ±1 kJ/mol)**

C13H15NO2:

isomer	relative enthalpy (kJ/mol)
CC(=O)N[C@@H](C=O)/C=C\Cc1ccccc1	0
CC(=O)N[C@@H](C=O)/C=C/Cc1ccccc1	2

C11H13F:

isomer	relative enthalpy (kJ/mol)
CCc1cccc(/C=C/CF)c1	0
CCc1cccc(/C=C\CF)c1	7

C7H13NO3:

isomer	relative enthalpy (kJ/mol)
CC(=O)NCO/C=C\CCO	0
CC(=O)NCO/C=C/CCO	1

C12H20O2:

isomer	relative enthalpy (kJ/mol)
CC(=O)[C@@H]1CO[C@@H]2[C@H]1CCCC[C@H]2C	0
CC(=O)[C@@H]1CO[C@@H]2[C@H]1CCCC[C@@H]2C	6
CC(=O)[C@@H]1CO[C@H]2[C@@H]1CCCC[C@@H]2C	8
CC(=O)[C@@H]1CO[C@@H]2[C@@H]1CCCC[C@@H]2C	12